## Geometry and vibrations of FC(F)(F)[C@@H]1C[C@@H]1[SiH3], C4H7F3Si, calculated (isolated molecules, Å, at the energy minimum)

Vibrational wavenumbers, cm⁻¹: 56, 105, 173, 185, 257, 274, 392, 446, 532, 569, 610, 635, 691, 733, 789, 866, 936, 949, 966, 973, 978, 1018, 1087, 1102, 1135, 1185, 1194, 1219, 1304, 1333, 1463, 1510, 2252, 2263, 2270, 3149, 3150, 3194, 3244
Zero-point energy: 64.6 kcal/mol
Entropy at 298.15 K (vibrations below 60 cm^-1 counted as 60): 380.8 J/(mol K)
Rotational constants (GHz): 2.804, 1.254, 1.083

15
FC(F)(F)[C@@H]1C[C@@H]1[SiH3] C4H7F3Si
F -0.701 0.754 -1.607
C -0.467 1.569 -0.567
F 0.089 2.683 -1.059
F -1.659 1.918 -0.067
C 0.398 0.935 0.465
C 1.489 0.003 0.056
C 0.274 -0.535 0.784
Si -0.888 -1.748 -0.032
H 0.587 1.604 1.291
H 2.424 0.073 0.590
H 1.572 -0.231 -0.995
H 0.439 -0.740 1.835
H -0.778 -3.015 0.718
H -0.493 -1.986 -1.431
H -2.286 -1.284 0.020